## Computed conformers of C=C[C@H](CO)C[C@H](C=C)CCO (isolated molecules, atoms numbered as in the SMILES, hydrogens last, ±0.004 eV)

conformer,shape,energy above the lowest (eV)
1,C1-C2-C3-C4 107°; C2-C3-C4-O5 -66°; C3-C4-O5-H19 52°; C2-C3-C6-C7 -67°; C3-C6-C7-C8 -63°,0.000
2,C1-C2-C3-C4 -7°; C2-C3-C4-O5 -176°; C3-C4-O5-H19 -165°; C2-C3-C6-C7 72°; C3-C6-C7-C8 -81°; hydrogen bond O12-H···O5 1.99 Å,0.055
3,C1-C2-C3-C4 -124°; C2-C3-C4-O5 -65°; C3-C4-O5-H19 -69°; C2-C3-C6-C7 178°; C3-C6-C7-C8 -175°,0.074
4,C1-C2-C3-C4 -121°; C2-C3-C4-O5 -68°; C3-C4-O5-H19 172°; C2-C3-C6-C7 176°; C3-C6-C7-C8 -179°,0.089
5,C1-C2-C3-C4 -114°; C2-C3-C4-O5 178°; C3-C4-O5-H19 72°; C2-C3-C6-C7 -61°; C3-C6-C7-C8 -59°,0.094